**Proton affinities (computed, gas phase, 298.15 K, from a machine-learned potential, ±2 kJ/mol)**

CC(=O)OCOC(=O)C(O)OC(C)=O:

ion formed	atom	proton affinity (kJ/mol)
CC(=O)OCOC(=O)C(O)OC(C)=[OH+]	O	859.4
CC(=O)OC(O)C(=O)OCOC(C)=[OH+]	O	851.8
CC(=O)OCOC(=[OH+])C(O)OC(C)=O	O	850.0
CC(=O)OCOC(=O)C(O)[OH+]C(C)=O	O	802.1

CC(=O)OCOC(=O)C(O)S(C)(=O)=O:

ion formed	atom	proton affinity (kJ/mol)
CC(=O)OCOC(=O)C(O)S(C)(=O)=[OH+]	O	864.7
CC(=[OH+])OCOC(=O)C(O)S(C)(=O)=O	O	859.9
CC(=O)OCOC(=[OH+])C(O)S(C)(=O)=O	O	839.7
CC(=O)[OH+]COC(=O)C(O)S(C)(=O)=O	O	800.0

CC(C)(C)C(O)C(=O)OCC(N)=O:

ion formed	atom	proton affinity (kJ/mol)
CC(C)(C)C(O)C(=O)OCC(N)=[OH+]	O	885.1
CC(C)(C)C(O)C(=[OH+])OCC(N)=O	O	865.0

CC(C)(C)C(O)C(=O)OCCO:

ion formed	atom	proton affinity (kJ/mol)
CC(C)(C)C(O)C(=[OH+])OCCO	O	862.1
CC(C)(C)C([OH2+])C(=O)OCCO	O	832.4
CC(C)(C)C(O)C(=O)[OH+]CCO	O	806.0

CC(C)(C)C(O)C(=O)OCCc1ccccc1:

ion formed	atom	proton affinity (kJ/mol)
CC(C)(C)C(O)C(=[OH+])OCCc1ccccc1	O	872.3
CC(C)(C)C([OH2+])C(=O)OCCc1ccccc1	O	840.8
CC(C)(C)C(O)C(=O)[OH+]CCc1ccccc1	O	816.9

CC(C)(C)C(O)C(=O)OCN:

ion formed	atom	proton affinity (kJ/mol)
CC(C)(C)C(O)C(=O)OC[NH3+]	N	880.9

CC(C)(C)C(O)C(=O)OCO:

ion formed	atom	proton affinity (kJ/mol)
CC(C)(C)C(O)C(=[OH+])OCO	O	846.7
CC(C)(C)C([OH2+])C(=O)OCO	O	818.1
CC(C)(C)C(O)C(=O)[OH+]CO	O	779.8

CC(C)(C)C(O)C(=O)OCS:

ion formed	atom	proton affinity (kJ/mol)
CC(C)(C)C(O)C(=[OH+])OCS	O	849.3
CC(C)(C)C(O)C(=O)[OH+]CS	O	776.6
CC(C)(C)C(O)C(=O)OC[SH2+]	S	765.2

CC(C)(C)C(O)C(=O)OC[N+](=O)[O-]:

ion formed	atom	proton affinity (kJ/mol)
CC(C)(C)C(O)C(=[OH+])OC[N+](=O)[O-]	O	807.3
CC(C)(C)C([OH2+])C(=O)OC[N+](=O)[O-]	O	791.5
CC(C)(C)C(O)C(=O)[OH+]C[N+](=O)[O-]	O	738.7

CC(C)(C)C(O)C(=O)OCc1ccccc1:

ion formed	atom	proton affinity (kJ/mol)
CC(C)(C)C(O)C(=[OH+])OCc1ccccc1	O	868.1
CC(C)(C)C(O)C(=O)[OH+]Cc1ccccc1	O	806.0

CC(C)(C)COC(=O)C(O)Br:

ion formed	atom	proton affinity (kJ/mol)
CC(C)(C)COC(=[OH+])C(O)Br	O	822.6
CC(C)(C)C[OH+]C(=O)C(O)Br	O	749.3

CC(C)(C)COC(=O)C(O)C(=O)O:

ion formed	atom	proton affinity (kJ/mol)
CC(C)(C)COC(=[OH+])C(O)C(=O)O	O	842.7
CC(C)(C)COC(=O)C(O)C(O)=[OH+]	O	833.7
CC(C)(C)COC(=O)C([OH2+])C(=O)O	O	809.9